Reaction thermochemistry (computed, isolated molecules, 298.15 K, ±0.04 eV):

reaction                                                                                                                   ΔH (eV)  ΔG (eV)
Fc1ccc(-c2cc(C(F)(F)F)[nH]n2)cc1 + nitric acid (O[N+](=O)[O-]) = O=[N+]([O-])c1cc(F)ccc1-c1cc(C(F)(F)F)[nH]n1 + water (O)  -1.009   -0.934
Fc1ccn[nH]1 + nitric acid (O[N+](=O)[O-]) = O=[N+]([O-])c1cn[nH]c1F + water (O)                                            -1.037   -0.984
N#CCc1cc(-c2ccc([N+](=O)[O-])cc2)[nH]n1 + water (O) = NC(=O)Cc1cc(-c2ccc([N+](=O)[O-])cc2)[nH]n1                           -0.849   -0.347